**Reaction thermochemistry (calculated, isolated molecules, 298.15 K, from a machine-learned potential, ±0.02 eV)**

reaction	type	reaction enthalpy (eV)
NC(=O)COC(Cl)C(N)=O + hydrogen chloride (Cl) -> NC(=O)COCC(N)=O + chlorine (ClCl)	reverse of the chlorination of a saturated carbon	1.370
acetamide (CC(N)=O) + COCC(N)=O -> NC(=O)COCC(N)=O + methane (C)	reverse of the exchange of groups with methane	-0.170
ammonia (N) + NC(=O)COCC(=O)O -> NC(=O)COCC(N)=O + water (O)	reverse of the hydrolysis of the C(=O)-N bond	-0.114
CCOCC(N)=O + formamide (NC=O) -> NC(=O)COCC(N)=O + methane (C)	reverse of the exchange of groups with methane	-0.282
Clc1cc(Cl)nnn1 + hydrogen chloride (Cl) -> Clc1ccnnn1 + chlorine (ClCl)	reverse of the chlorination of the aromatic ring	1.223
Clc1cnnnc1Cl + hydrogen chloride (Cl) -> Clc1ccnnn1 + chlorine (ClCl)	reverse of the chlorination of the aromatic ring	1.127
O=[N+]([O-])c1cnnnc1Cl + water (O) -> Clc1ccnnn1 + nitric acid (O[N+](=O)[O-])	reverse of the nitration of the aromatic ring with nitric acid	0.771
O=[N+]([O-])c1cc(Cl)nnn1 + water (O) -> Clc1ccnnn1 + nitric acid (O[N+](=O)[O-])	reverse of the nitration of the aromatic ring with nitric acid	0.950
NC(=O)c1nc(N)co1 -> N#Cc1nc(N)co1 + water (O)	reverse of the addition of water to the C≡N bond	1.043
N#Cc1nc(N)c(Cl)o1 + hydrogen chloride (Cl) -> N#Cc1nc(N)co1 + chlorine (ClCl)	reverse of the chlorination of the aromatic ring	1.091
N#Cc1nc(N)c([N+](=O)[O-])o1 + water (O) -> N#Cc1nc(N)co1 + nitric acid (O[N+](=O)[O-])	reverse of the nitration of the aromatic ring with nitric acid	1.153
hydrogen cyanide (C#N) + Cc1nc(N)co1 -> N#Cc1nc(N)co1 + methane (C)	reverse of the exchange of groups with methane	0.048
N#CC(N)(Cl)CC(F)(F)F + hydrogen chloride (Cl) -> N#CC(N)CC(F)(F)F + chlorine (ClCl)	reverse of the chlorination of a saturated carbon	1.150
N#CC(N)C(Cl)C(F)(F)F + hydrogen chloride (Cl) -> N#CC(N)CC(F)(F)F + chlorine (ClCl)	reverse of the chlorination of a saturated carbon	1.043
CCC(F)(F)F + N#CCN -> N#CC(N)CC(F)(F)F + methane (C)	reverse of the exchange of groups with methane	-0.028
NC(=O)C(N)CC(F)(F)F -> N#CC(N)CC(F)(F)F + water (O)	reverse of the addition of water to the C≡N bond	1.027
CC(F)(F)F + CC(N)C#N -> N#CC(N)CC(F)(F)F + methane (C)	reverse of the exchange of groups with methane	0.109
ethylene (C=C) + C=CCC(C)(C)C -> C=CCC(C)(C)C=C + methane (C)	reverse of the exchange of groups with methane	-0.204
C=CC(C)(C)CCCO -> C=CCC(C)(C)C=C + water (O)	reverse of the addition of water to the C=C bond	0.334
C=CC(C)(C)CCC -> C=CCC(C)(C)C=C + hydrogen ([H][H])	reverse of the hydrogenation of the C=C bond	1.278
C=CC(C)(C)CC(Br)CBr -> C=CCC(C)(C)C=C + bromine (BrBr)	reverse of the addition of bromine to the C=C bond	1.212
C=CCC(C)(C)C1CC=CCC1 -> C=CCC(C)(C)C=C + 1,3-butadiene (C=CC=C)	reverse of the Diels-Alder reaction with 1,3-butadiene	1.610
C=CC(C)(C)CCCCl -> C=CCC(C)(C)C=C + hydrogen chloride (Cl)	reverse of the addition of hydrogen chloride to the C=C bond	0.624
C=CCC(C)(C)C(Br)CBr -> C=CCC(C)(C)C=C + bromine (BrBr)	reverse of the addition of bromine to the C=C bond	1.173
C=CC(C)C + 1-butene (C=CCC) -> C=CCC(C)(C)C=C + methane (C)	reverse of the exchange of groups with methane	-0.218
CC(=S)C1CC=CCC1 -> C=CC(C)=S + 1,3-butadiene (C=CC=C)	reverse of the Diels-Alder reaction with 1,3-butadiene	1.580
CC(=S)C(Br)CBr -> C=CC(C)=S + bromine (BrBr)	reverse of the addition of bromine to the C=C bond	1.056
CC(=S)CCBr -> C=CC(C)=S + hydrogen bromide (Br)	reverse of the addition of hydrogen bromide to the C=C bond	0.555
CC(=S)C(C)O -> C=CC(C)=S + water (O)	reverse of the addition of water to the C=C bond	0.482
CC(=S)C(C)Br -> C=CC(C)=S + hydrogen bromide (Br)	reverse of the addition of hydrogen bromide to the C=C bond	0.637
CC(=S)C(C)Cl -> C=CC(C)=S + hydrogen chloride (Cl)	reverse of the addition of hydrogen chloride to the C=C bond	0.545
ethylene (C=C) + CC(C)=S -> C=CC(C)=S + methane (C)	reverse of the exchange of groups with methane	-0.321
CC(=S)CCCl -> C=CC(C)=S + hydrogen chloride (Cl)	reverse of the addition of hydrogen chloride to the C=C bond	0.458